## Computed geometry of CP(C)[C@H]1CS[C@H](C#N)C[C@H]2CCCS[C@@]21P(C)C, C14H25NP2S2 (isolated molecules, Å, at the energy minimum)

Rotational constants (GHz): 0.339, 0.241, 0.203

44
CP(C)[C@H]1CS[C@H](C#N)C[C@H]2CCCS[C@@]21P(C)C
H -0.59 1.70 -3.90
C 0.61 -1.18 0.85
H 2.03 2.59 2.57
S 1.75 -1.62 -2.05
H 0.55 1.68 2.91
H -1.38 -2.97 2.16
H -0.61 3.15 1.03
H -1.56 -1.80 3.46
H 2.32 -2.42 0.99
H 0.17 -1.95 0.21
H -3.15 -0.62 -2.08
H 0.29 -0.25 -3.17
C 2.77 -1.11 -0.64
P -1.67 1.32 -1.72
H -2.33 1.87 -3.95
C -0.44 -0.00 -1.16
N 5.06 -2.38 -0.75
S -1.50 0.59 1.31
C -2.15 -1.07 1.52
P 1.25 1.59 0.55
H -3.15 -0.96 1.93
H -1.62 0.26 -3.98
H 0.95 3.94 0.72
C -1.52 1.26 -3.56
H 1.35 0.73 -2.18
H -2.26 -1.53 0.53
H 2.66 -0.77 1.47
H -0.99 -0.94 -1.19
C 1.50 1.66 2.37
C 2.13 -1.38 0.73
C 0.71 -0.15 -2.17
H -0.02 3.33 -0.63
H -3.57 0.28 -0.60
H 0.43 -0.67 2.94
C 0.28 3.14 0.40
H 0.84 -2.34 2.64
H 2.11 0.84 2.73
C 0.00 0.18 0.33
C 0.22 -1.52 2.29
H -4.01 0.92 -2.19
C -3.25 0.37 -1.63
C -1.25 -1.92 2.42
C 4.06 -1.81 -0.72
H 2.96 -0.05 -0.77